Calculated conformers (isolated molecules, atoms numbered as in the SMILES, hydrogens last, machine-learned potential, ±0.4 kJ/mol):

**O=C1N[C@@H]([N+](=O)[O-])[C@@H]1C(F)(F)F**

| conformer | shape | relative energy (kJ/mol) |
| --- | --- | --- |
| 1 | N3-C4-N5-O6 -13°; C4-C8-C9-F10 -49° | 0.0 |
| 2 | N3-C4-N5-O6 179°; C4-C8-C9-F10 -169° | 0.0 |

**O=C1N[C@@H]([SiH3])[C@@H]1Cc1ccccc1**

| conformer | shape | relative energy (kJ/mol) |
| --- | --- | --- |
| 1 | C4-C6-C7-C8 -45°; C6-C7-C8-C9 100° | 0.0 |
| 2 | C4-C6-C7-C8 70°; C6-C7-C8-C9 74° | 1.6 |
| 3 | C4-C6-C7-C8 173°; C6-C7-C8-C9 -128° | 6.8 |
| 4 | C4-C6-C7-C8 177°; C6-C7-C8-C9 -108° | 7.2 |

**O=C1N[C@@H]([SiH3])[C@H]1Cc1ccccc1**

| conformer | shape | relative energy (kJ/mol) |
| --- | --- | --- |
| 1 | C4-C6-C7-C8 -71°; C6-C7-C8-C9 125° | 0.0 |
| 2 | C4-C6-C7-C8 45°; C6-C7-C8-C9 64° | 1.0 |
| 3 | C4-C6-C7-C8 -169°; C6-C7-C8-C9 120° | 3.0 |

**O=C1N[C@@H]([SiH3])[C@@H]1OC(F)(F)F**

| conformer | shape | relative energy (kJ/mol) |
| --- | --- | --- |
| 1 | C4-C6-O7-C8 90°; C6-O7-C8-F9 63° | 0.0 |
| 2 | C4-C6-O7-C8 159°; C6-O7-C8-F9 -65° | 3.6 |
| 3 | C4-C6-O7-C8 -42°; C6-O7-C8-F9 -39° | 8.8 |
| 4 | C4-C6-O7-C8 -81°; C6-O7-C8-F9 -78° | 10.9 |

**O=C1N[C@@H]([SiH3])[C@H]1OC(F)(F)F**

| conformer | shape | relative energy (kJ/mol) |
| --- | --- | --- |
| 1 | C4-C6-O7-C8 -106°; C6-O7-C8-F9 -65° | 0.0 |
| 2 | C4-C6-O7-C8 -156°; C6-O7-C8-F9 -57° | 1.7 |

**O=C1N[C@@H]([SiH3])[C@@H]1c1ccc([N+](=O)[O-])cc1**

| conformer | shape | relative energy (kJ/mol) |
| --- | --- | --- |
| 1 | C4-C6-C7-C8 -137°; C9-C10-N11-O12 -1° | 0.0 |
| 2 | C4-C6-C7-C8 -49°; C9-C10-N11-O12 1° | 0.7 |
| 3 | C4-C6-C7-C8 104°; C9-C10-N11-O12 0° | 0.8 |